Computed bond dissociation enthalpies (gas phase, 298.15 K, some bonds left out, machine-learned potential, ±1.9 kJ/mol)

C=COC(C=Cc1ccc([N+](=O)[O-])cc1)B(O)O:

bond: radicals formed | bond dissociation enthalpy (kJ/mol)
- C-O: vinyl radical, [CH]=C + [O]C(C=Cc1ccc([N+](=O)[O-])cc1)B(O)O | 408.7
- C-O: C=C[O] + O=[N+]([O-])c1ccc(C=C[CH]B(O)O)cc1 | 180.8
- C-C: C=CO[CH]B(O)O + [CH]=Cc1ccc([N+](=O)[O-])cc1 | 382.7
- C-C: [CH]=CC(OC=C)B(O)O + O=[N+]([O-])c1cc[c]cc1 | 497.9
- C-B: C=CO[CH]C=Cc1ccc([N+](=O)[O-])cc1 + O[B]O | 341.4
- B-O: C=COC([B]O)C=Cc1ccc([N+](=O)[O-])cc1 + hydroxyl radical, [OH] | 637.1
- C-H: [CH]=COC(C=Cc1ccc([N+](=O)[O-])cc1)B(O)O + hydrogen atom, [H] | 480.7
- C-H: C=[C]OC(C=Cc1ccc([N+](=O)[O-])cc1)B(O)O + hydrogen atom, [H] | 462.6
- C-H: C=CO[C](C=Cc1ccc([N+](=O)[O-])cc1)B(O)O + hydrogen atom, [H] | 314.0
- C-H: C=COC([C]=Cc1ccc([N+](=O)[O-])cc1)B(O)O + hydrogen atom, [H] | 460.4
- C-H: C=COC(C=[C]c1ccc([N+](=O)[O-])cc1)B(O)O + hydrogen atom, [H] | 428.9
- C-H: C=COC(C=Cc1[c]cc([N+](=O)[O-])cc1)B(O)O + hydrogen atom, [H] | 475.5
- C-H: C=COC(C=Cc1c[c]c([N+](=O)[O-])cc1)B(O)O + hydrogen atom, [H] | 486.5
- O-H: C=COC(C=Cc1ccc([N+](=O)[O-])cc1)B([O])O + hydrogen atom, [H] | 492.2

OCNCF:

- C-O: hydroxyl radical, [OH] + [CH2]NCF | 395.3
- C-N: [CH2]O + [NH]CF | 372.1
- C-N: [NH]CO + [CH2]F | 393.0
- C-F: [CH2]NCO + fluorine atom, [F] | 473.1
- O-H: [O]CNCF + hydrogen atom, [H] | 452.4
- C-H: O[CH]NCF + hydrogen atom, [H] | 402.7
- N-H: OC[N]CF + hydrogen atom, [H] | 428.8
- C-H: OCN[CH]F + hydrogen atom, [H] | 419.5

C=CCC=NCCO:

- C-C: vinyl radical, [CH]=C + [CH2]C=NCCO | 372.4
- C-C: allyl radical, [CH2]C=C + [CH]=NCCO | 317.6
- C-N: C=CCC=[N] + [CH2]CO | 323.3
- C-C: [CH2]N=CCC=C + [CH2]O | 322.3
- C-O: [CH2]CN=CCC=C + hydroxyl radical, [OH] | 403.1
- C-H: [CH]=CCC=NCCO + hydrogen atom, [H] | 467.6
- C-H: C=[C]CC=NCCO + hydrogen atom, [H] | 454.3
- C-H: C=C[CH]C=NCCO + hydrogen atom, [H] | 334.3
- C-H: C=CC[C]=NCCO + hydrogen atom, [H] | 410.3
- C-H: C=CCC=N[CH]CO + hydrogen atom, [H] | 362.8
- C-H: C=CCC=NC[CH]O + hydrogen atom, [H] | 397.1
- O-H: C=CCC=NCC[O] + hydrogen atom, [H] | 445.6